# Torsional profiles of C#CC[C@@H]1NC(=O)[C@@H]1c1ccccc1 (computed, isolated molecules, the rest relaxed at each angle, atoms numbered as in the SMILES, hydrogens last, machine-learned potential, ±0.1 kcal/mol)

| C6-C8-C9-C10 angle (degrees) | torsional energy (kcal/mol) |
| --- | --- |
| -150 | 1.3 |
| -120 | 4.4 |
| -90 | 5.7 |
| -60 | 3.2 |
| -30 | 0.5 |
| 0 | 0.0 |
| 30 | 1.1 |
| 60 | 4.2 |
| 90 | 5.6 |
| 120 | 2.8 |
| 150 | 0.5 |
| 180 | 0.0 |